# Computed conformers (isolated molecules, atoms numbered as in the SMILES, hydrogens last, machine-learned potential, ±0.1 kcal/mol)

## O=C(CCCO)O/N=C/c1ccncc1

{"conformer": "1", "shape": "O1-C2-C3-C4 -12°; C2-C3-C4-C5 -81°; C3-C4-C5-O6 50°; C4-C5-O6-H22 45°; O1-C2-O7-N8 0°; hydrogen bond O6-H···O1 2.23 Å", "energy_above_the_lowest_kcal_per_mol": 0.00}
{"conformer": "2", "shape": "O1-C2-C3-C4 -19°; C2-C3-C4-C5 68°; C3-C4-C5-O6 -88°; C4-C5-O6-H22 49°; O1-C2-O7-N8 -2°; hydrogen bond O6-H···O1 1.89 Å", "energy_above_the_lowest_kcal_per_mol": 0.58}
{"conformer": "3", "shape": "O1-C2-C3-C4 -92°; C2-C3-C4-C5 48°; C3-C4-C5-O6 52°; C4-C5-O6-H22 -80°; O1-C2-O7-N8 178°; hydrogen bond O6-H···O1 2.24 Å", "energy_above_the_lowest_kcal_per_mol": 0.62}
{"conformer": "4", "shape": "O1-C2-C3-C4 -77°; C2-C3-C4-C5 65°; C3-C4-C5-O6 -77°; C4-C5-O6-H22 72°; O1-C2-O7-N8 0°; hydrogen bond O6-H···O1 2.01 Å", "energy_above_the_lowest_kcal_per_mol": 0.83}
{"conformer": "5", "shape": "O1-C2-C3-C4 15°; C2-C3-C4-C5 71°; C3-C4-C5-O6 59°; C4-C5-O6-H22 70°; O1-C2-O7-N8 3°", "energy_above_the_lowest_kcal_per_mol": 0.85}

## O=C(CCCO)O/N=C\c1ccncc1

{"conformer": "1", "shape": "O1-C2-C3-C4 -43°; C2-C3-C4-C5 -72°; C3-C4-C5-O6 52°; C4-C5-O6-H22 55°; O1-C2-O7-N8 -8°", "energy_above_the_lowest_kcal_per_mol": 0.00}
{"conformer": "2", "shape": "O1-C2-C3-C4 -93°; C2-C3-C4-C5 48°; C3-C4-C5-O6 52°; C4-C5-O6-H22 -80°; O1-C2-O7-N8 179°; hydrogen bond O6-H···O1 2.25 Å", "energy_above_the_lowest_kcal_per_mol": 0.44}
{"conformer": "3", "shape": "O1-C2-C3-C4 4°; C2-C3-C4-C5 71°; C3-C4-C5-O6 61°; C4-C5-O6-H22 -177°; O1-C2-O7-N8 177°", "energy_above_the_lowest_kcal_per_mol": 0.62}
{"conformer": "4", "shape": "O1-C2-C3-C4 32°; C2-C3-C4-C5 76°; C3-C4-C5-O6 -49°; C4-C5-O6-H22 -55°; O1-C2-O7-N8 6°", "energy_above_the_lowest_kcal_per_mol": 0.76}
{"conformer": "5", "shape": "O1-C2-C3-C4 -42°; C2-C3-C4-C5 -61°; C3-C4-C5-O6 -55°; C4-C5-O6-H22 -178°; O1-C2-O7-N8 -7°", "energy_above_the_lowest_kcal_per_mol": 1.22}

## O=C(CCCl)O/N=C/C(F)(F)F

{"conformer": "1", "shape": "O1-C2-C3-C4 0°; C2-C3-C4-Cl5 -179°; O1-C2-O6-N7 -180°; C2-O6-N7-C8 -180°; N7-C8-C9-F10 0°", "energy_above_the_lowest_kcal_per_mol": 0.00}
{"conformer": "2", "shape": "O1-C2-C3-C4 2°; C2-C3-C4-Cl5 -180°; O1-C2-O6-N7 -1°; C2-O6-N7-C8 177°; N7-C8-C9-F10 -1°", "energy_above_the_lowest_kcal_per_mol": 0.20}
{"conformer": "3", "shape": "O1-C2-C3-C4 32°; C2-C3-C4-Cl5 70°; O1-C2-O6-N7 3°; C2-O6-N7-C8 -176°; N7-C8-C9-F10 -1°", "energy_above_the_lowest_kcal_per_mol": 0.35}
{"conformer": "4", "shape": "O1-C2-C3-C4 -12°; C2-C3-C4-Cl5 -74°; O1-C2-O6-N7 -175°; C2-O6-N7-C8 -179°; N7-C8-C9-F10 0°", "energy_above_the_lowest_kcal_per_mol": 0.60}

## O=C(CCCl)O/N=C\C(F)(F)F

{"conformer": "1", "shape": "O1-C2-C3-C4 -4°; C2-C3-C4-Cl5 179°; O1-C2-O6-N7 -3°; C2-O6-N7-C8 175°; N7-C8-C9-F10 62°", "energy_above_the_lowest_kcal_per_mol": 0.00}
{"conformer": "2", "shape": "O1-C2-C3-C4 -30°; C2-C3-C4-Cl5 -71°; O1-C2-O6-N7 -2°; C2-O6-N7-C8 177°; N7-C8-C9-F10 -61°", "energy_above_the_lowest_kcal_per_mol": 0.13}
{"conformer": "3", "shape": "O1-C2-C3-C4 0°; C2-C3-C4-Cl5 180°; O1-C2-O6-N7 180°; C2-O6-N7-C8 180°; N7-C8-C9-F10 -180°", "energy_above_the_lowest_kcal_per_mol": 0.69}

## O=C(CCCl)O/N=C/CF

{"conformer": "1", "shape": "O1-C2-C3-C4 0°; C2-C3-C4-Cl5 180°; O1-C2-O6-N7 -2°; C2-O6-N7-C8 178°; N7-C8-C9-F10 -127°", "energy_above_the_lowest_kcal_per_mol": 0.00}
{"conformer": "2", "shape": "O1-C2-C3-C4 0°; C2-C3-C4-Cl5 180°; O1-C2-O6-N7 -179°; C2-O6-N7-C8 -178°; N7-C8-C9-F10 -126°", "energy_above_the_lowest_kcal_per_mol": 0.11}
{"conformer": "3", "shape": "O1-C2-C3-C4 -32°; C2-C3-C4-Cl5 -71°; O1-C2-O6-N7 -5°; C2-O6-N7-C8 173°; N7-C8-C9-F10 -127°", "energy_above_the_lowest_kcal_per_mol": 0.15}
{"conformer": "4", "shape": "O1-C2-C3-C4 -34°; C2-C3-C4-Cl5 -70°; O1-C2-O6-N7 -2°; C2-O6-N7-C8 177°; N7-C8-C9-F10 129°", "energy_above_the_lowest_kcal_per_mol": 0.28}

## O=C(CCCl)O/N=C\CF

{"conformer": "1", "shape": "O1-C2-C3-C4 0°; C2-C3-C4-Cl5 179°; O1-C2-O6-N7 179°; C2-O6-N7-C8 178°; N7-C8-C9-F10 -180°", "energy_above_the_lowest_kcal_per_mol": 0.00}
{"conformer": "2", "shape": "O1-C2-C3-C4 -4°; C2-C3-C4-Cl5 180°; O1-C2-O6-N7 -2°; C2-O6-N7-C8 177°; N7-C8-C9-F10 -179°", "energy_above_the_lowest_kcal_per_mol": 0.70}
{"conformer": "3", "shape": "O1-C2-C3-C4 12°; C2-C3-C4-Cl5 74°; O1-C2-O6-N7 175°; C2-O6-N7-C8 178°; N7-C8-C9-F10 -179°", "energy_above_the_lowest_kcal_per_mol": 0.72}
{"conformer": "4", "shape": "O1-C2-C3-C4 7°; C2-C3-C4-Cl5 -180°; O1-C2-O6-N7 5°; C2-O6-N7-C8 -173°; N7-C8-C9-F10 178°", "energy_above_the_lowest_kcal_per_mol": 0.74}
{"conformer": "5", "shape": "O1-C2-C3-C4 -39°; C2-C3-C4-Cl5 -70°; O1-C2-O6-N7 -5°; C2-O6-N7-C8 170°; N7-C8-C9-F10 -178°", "energy_above_the_lowest_kcal_per_mol": 0.82}